Reaction enthalpies from bond strengths (computed, isolated molecules, 298.15 K, bond dissociation enthalpies in kJ/mol, ±2 kJ/mol)

CCNS(=O)(=O)COC + chlorine (ClCl) → chloromethane (CCl) + COCS(=O)(=O)NCCl
Broken: C-C in CCNS(=O)(=O)COC 357.9, Cl-Cl in chlorine (ClCl) 242.0
Formed: C-Cl in chloromethane (CCl) 349.7, C-Cl in COCS(=O)(=O)NCCl 328.3
ΔH = 599.9 - 678.0 = -78.1 kJ/mol